Tautomeric equilibria, computed (isolated molecules, 298.15 K, ±1.5 to 4 kJ/mol):

tautomer A: tautomer B; ΔH (A to B) (kJ/mol); ΔG (A to B) (kJ/mol); B at equilibrium (%)
CC(=O)Nc1cc(C(=O)CC2(C=O)CCCC2)c2ccncc2c1: CC(O)=Nc1cc(C(O)=CC2(C=O)CCCC2)c2ccncc2c1; 72.6; 75.7; <1
CC(=O)Nc1cc(C(=O)CC2(C=O)CCCC2)c2ccncc2c1: C=C(O)Nc1cc(C(=O)CC2(C=O)CCCC2)c2ccncc2c1; 106.2; 106.0; <1
CC(=O)Nc1cc(C(=O)CC2(C=O)CCCC2)c2ccncc2c1: CC(O)=Nc1cc(C(=O)CC2(C=O)CCCC2)c2ccncc2c1; 43.3; 43.8; <1
CC(=O)Nc1cc(C(=O)CC2(C=O)CCCC2)c2ccncc2c1: C=C(O)Nc1cc(C(O)=CC2(C=O)CCCC2)c2ccncc2c1; 136.5; 140.4; <1
Cc1nc2ccc(CN)cc2[nH]1: C=C1Nc2ccc(CN)cc2N1; 86.0; 85.1; <1
Cc1nc2ccc(CN)cc2[nH]1: Cc1nc2cc(CN)ccc2[nH]1; 0.9; 1.2; 38
COc1ccc(CC(O)=CCC(=O)O)cc1: COc1ccc(C=C(O)CCC(=O)O)cc1; -17.7; -16.4; >99
COc1ccc(CC(O)=CCC(=O)O)cc1: COc1ccc(CC(=O)CCC(=O)O)cc1; -47.8; -49.6; >99
COc1ccc(CC(O)=CCC(=O)O)cc1: COc1ccc(C=C(O)CC=C(O)O)cc1; 95.3; 94.1; <1
COc1ccc(CC(O)=CCC(=O)O)cc1: COc1ccc(CC(=O)CC=C(O)O)cc1; 45.8; 47.1; <1
CC(=O)NCC=Cc1cccc([N+](=O)[O-])c1: C=C(O)NCC=Cc1cccc([N+](=O)[O-])c1; 106.6; 108.8; <1
CC(=O)NCC=Cc1cccc([N+](=O)[O-])c1: CC(O)=NCC=Cc1cccc([N+](=O)[O-])c1; 51.9; 53.7; <1
CC(C)(C)C(N)C(=O)NC[N+](=O)[O-]: CC(C)(C)C(N)C(O)=NC=[N+]([O-])O; 83.6; 86.1; <1
CC(C)(C)C(N)C(=O)NC[N+](=O)[O-]: CC(C)(C)C(N)=C(O)NC[N+](=O)[O-]; 100.4; 102.3; <1
CC(C)(C)C(N)C(=O)NC[N+](=O)[O-]: CC(C)(C)C(=N)C(O)NC=[N+]([O-])O; 123.9; 125.1; <1
CC(C)(C)C(N)C(=O)NC[N+](=O)[O-]: CC(C)(C)C(=N)C(O)NC[N+](=O)[O-]; 95.0; 96.5; <1
N#CCC=CC(=O)CO: N#CCC=CC(O)C=O; 21.2; 22.4; <1
N#CCC=CC(=O)CO: N#CC=CCC(O)C=O; 12.3; 14.4; <1
N#CCC=CC(=O)CO: N#CC=CC=C(O)CO; 29.5; 31.2; <1
CC(C)c1c[nH]c(N(C)C)n1: CC(C)c1cnc(N(C)C)[nH]1; 6.1; 5.4; 10
CC(=O)CC(Br)C#N: CC(O)=CC(Br)C#N; 40.3; 42.6; <1
CC(=O)CC(Br)C#N: C=C(O)CC(Br)C#N; 46.1; 48.5; <1